# Geometry and vibrations, computed (isolated molecules, Å, at the energy minimum)

## CC(=O)C[C@@H]1NC(=O)NC1=O, C6H8N2O3

19
CC(=O)C[C@@H]1NC(=O)NC1=O
H 0.2864 -1.7888 0.3667
C -0.9509 -1.0033 -1.1981
H -1.1159 0.0280 1.3291
O 0.6468 3.6676 0.7592
C 0.5561 2.4781 0.9187
H -1.6188 -2.1132 -2.8918
H -0.6348 -3.0486 -1.7360
C -0.7628 -2.0835 -2.2258
H -0.9816 1.8887 -0.3259
H 1.0849 -0.6336 -0.6828
N -0.2051 1.5771 0.2297
H 1.9549 2.1373 2.4739
O 1.3754 -0.4768 2.5630
C 0.9147 0.4019 1.8779
H 0.1449 -1.8904 -2.7980
O -1.9234 -0.2784 -1.1907
C -0.1758 0.2568 0.8215
C 0.1454 -0.8461 -0.1662
N 1.2597 1.7271 1.8755

Vibrational wavenumbers, cm⁻¹: 40, 73, 96, 108, 134, 149, 237, 308, 409, 438, 469, 512, 554, 580, 626, 635, 673, 724, 769, 836, 858, 915, 981, 992, 1015, 1097, 1150, 1194, 1204, 1229, 1287, 1348, 1367, 1386, 1404, 1418, 1431, 1450, 1474, 1486, 1769, 1816, 1856, 3041, 3048, 3055, 3092, 3117, 3168, 3659, 3662
Zero-point energy: 385 kJ/mol
Entropy at 298.15 K (vibrations below 60 cm^-1 counted as 60): 429.2 J/(mol K)
Rotational constants (GHz): 1.909, 0.729, 0.565

## COCNS(=O)(=O)CO, C3H9NO4S

18
COCNS(=O)(=O)CO
H -2.6869 -1.4597 0.9489
H -0.2203 -0.0805 -1.7482
H 0.1353 1.8341 -0.7056
O -1.0978 -0.5603 -0.0340
H 1.6100 2.0394 -1.6948
H 1.3700 -1.5782 -0.2115
O 3.1971 0.1559 -0.4628
C 0.9488 1.3197 -1.2172
C -0.1481 -0.8182 0.9945
H -2.5216 0.2929 1.2095
N 1.1694 -0.8458 0.4541
H -3.0811 -0.3262 -0.3604
S 1.9435 0.5567 0.0817
H -0.3657 -1.7866 1.4501
H -0.1956 -0.0361 1.7548
C -2.4178 -0.5115 0.4778
O 1.8461 1.4113 1.2215
O 0.5147 0.3931 -2.1583

Vibrational wavenumbers, cm⁻¹: 57, 86, 134, 146, 194, 209, 253, 275, 333, 375, 414, 480, 548, 572, 598, 641, 745, 854, 940, 972, 1098, 1124, 1128, 1174, 1187, 1194, 1214, 1238, 1287, 1348, 1402, 1422, 1445, 1468, 1473, 1490, 1503, 1516, 1528, 3014, 3035, 3064, 3078, 3091, 3142, 3156, 3586, 3736
Zero-point energy: 377 kJ/mol
Entropy at 298.15 K (vibrations below 60 cm^-1 counted as 60): 413.5 J/(mol K)
Rotational constants (GHz): 2.303, 1.029, 0.874

## CS(=O)(=O)[C@@H]1CC(=O)N(CO)C1, C6H11NO4S

23
CS(=O)(=O)[C@@H]1CC(=O)N(CO)C1
H -2.8415 1.7357 -0.8822
H 2.9088 -1.9857 0.4469
S -0.4929 1.9499 -0.9713
O -0.4502 2.5771 0.3177
O 2.4732 -1.3563 2.3046
H 1.5422 0.6993 0.3103
H 1.7890 -0.2789 -1.1490
C -1.1849 -0.3920 0.3637
H -2.1116 -0.8378 0.0132
C -0.2966 -1.4383 1.0141
H -1.4173 0.3574 1.1222
C 1.1326 -0.1102 -0.2995
O 0.4338 2.3416 -1.9929
H -2.2012 1.5941 -2.5579
C -2.1299 2.1179 -1.6089
O -0.6165 -2.2234 1.8821
H 1.8024 -1.5288 2.9711
H -0.5084 -0.2675 -1.7078
C 2.0584 -1.9941 1.1226
C -0.3098 0.1943 -0.7411
H 1.7420 -3.0176 1.3149
H -2.2784 3.1854 -1.7546
N 0.9569 -1.3220 0.4820

Vibrational wavenumbers, cm⁻¹: 38, 47, 61, 102, 139, 180, 201, 239, 246, 297, 318, 359, 425, 438, 504, 521, 541, 573, 613, 703, 758, 788, 828, 930, 950, 970, 975, 987, 1057, 1066, 1087, 1123, 1181, 1188, 1215, 1230, 1269, 1280, 1325, 1333, 1354, 1357, 1380, 1413, 1430, 1462, 1462, 1463, 1472, 1503, 1536, 1776, 3042, 3061, 3067, 3081, 3090, 3126, 3140, 3146, 3167, 3174, 3818
Zero-point energy: 482 kJ/mol
Entropy at 298.15 K (vibrations below 60 cm^-1 counted as 60): 464.5 J/(mol K)
Rotational constants (GHz): 1.722, 0.487, 0.434